**Computed conformers (gas phase, atoms numbered as in the SMILES, hydrogens last, from a machine-learned potential, ±0.1 kcal/mol)**

**COc1ccc([C@H](C#N)CC2CC2)cc1**

{"conformer": "1", "shape": "C1-O2-C3-C4 180°; C5-C6-C7-C8 -141°; C6-C7-C10-C11 -61°; C7-C10-C11-C12 -80°", "delta_e_kcal_per_mol": 0.00}
{"conformer": "2", "shape": "C1-O2-C3-C4 -179°; C5-C6-C7-C8 -159°; C6-C7-C10-C11 64°; C7-C10-C11-C12 -86°", "delta_e_kcal_per_mol": 0.00}
{"conformer": "3", "shape": "C1-O2-C3-C4 -1°; C5-C6-C7-C8 -151°; C6-C7-C10-C11 -175°; C7-C10-C11-C12 151°", "delta_e_kcal_per_mol": 0.08}
{"conformer": "4", "shape": "C1-O2-C3-C4 0°; C5-C6-C7-C8 29°; C6-C7-C10-C11 61°; C7-C10-C11-C12 85°", "delta_e_kcal_per_mol": 0.15}
{"conformer": "5", "shape": "C1-O2-C3-C4 1°; C5-C6-C7-C8 -156°; C6-C7-C10-C11 63°; C7-C10-C11-C12 -156°", "delta_e_kcal_per_mol": 0.24}

**COC(=O)/C=N\CS**

{"conformer": "1", "shape": "C1-O2-C3-O4 1°; O2-C3-C5-N6 164°; C5-N6-C7-S8 92°; N6-C7-S8-H15 -81°", "delta_e_kcal_per_mol": 0.00}
{"conformer": "2", "shape": "C1-O2-C3-O4 0°; O2-C3-C5-N6 179°; C5-N6-C7-S8 -81°; N6-C7-S8-H15 -70°", "delta_e_kcal_per_mol": 0.51}
{"conformer": "3", "shape": "C1-O2-C3-O4 0°; O2-C3-C5-N6 41°; C5-N6-C7-S8 -102°; N6-C7-S8-H15 74°", "delta_e_kcal_per_mol": 1.89}
{"conformer": "4", "shape": "C1-O2-C3-O4 0°; O2-C3-C5-N6 -165°; C5-N6-C7-S8 158°; N6-C7-S8-H15 -70°", "delta_e_kcal_per_mol": 2.04}

**CSCC(=O)N(C)CC(C)(C)C**

{"conformer": "1", "shape": "C1-S2-C3-C4 -66°; S2-C3-C4-O5 96°; C3-C4-N6-C7 -7°; C4-N6-C8-C9 -96°; N6-C8-C9-C10 -64°", "delta_e_kcal_per_mol": 0.00}
{"conformer": "2", "shape": "C1-S2-C3-C4 62°; S2-C3-C4-O5 -94°; C3-C4-N6-C7 -4°; C4-N6-C8-C9 -99°; N6-C8-C9-C10 -62°", "delta_e_kcal_per_mol": 0.52}
{"conformer": "3", "shape": "C1-S2-C3-C4 62°; S2-C3-C4-O5 -97°; C3-C4-N6-C7 -172°; C4-N6-C8-C9 104°; N6-C8-C9-C10 -63°", "delta_e_kcal_per_mol": 0.98}

**C#C[C@](N)(C1CCC1)C(C)(C)C(N)=O**

{"conformer": "1", "shape": "C2-C3-N4-H16 46°; C2-C3-C5-C6 59°; C2-C3-C9-C10 50°; C3-C9-C12-N13 58°; C9-C12-N13-H31 -174°; hydrogen bond N13-H···N4 2.04 Å", "delta_e_kcal_per_mol": 0.00}
{"conformer": "2", "shape": "C2-C3-N4-H16 -70°; C2-C3-C5-C6 161°; C2-C3-C9-C10 50°; C3-C9-C12-N13 63°; C9-C12-N13-H31 -172°; hydrogen bond N13-H···N4 2.07 Å", "delta_e_kcal_per_mol": 1.25}
{"conformer": "3", "shape": "C2-C3-N4-H16 -167°; C2-C3-C5-C6 -42°; C2-C3-C9-C10 -166°; C3-C9-C12-N13 -53°; C9-C12-N13-H31 173°; hydrogen bond N13-H···N4 2.01 Å", "delta_e_kcal_per_mol": 2.03}
{"conformer": "4", "shape": "C2-C3-N4-H16 176°; C2-C3-C5-C6 -47°; C2-C3-C9-C10 50°; C3-C9-C12-N13 -120°; C9-C12-N13-H31 -177°; hydrogen bond N4-H···O14 2.09 Å", "delta_e_kcal_per_mol": 3.22}
{"conformer": "5", "shape": "C2-C3-N4-H16 36°; C2-C3-C5-C6 -50°; C2-C3-C9-C10 54°; C3-C9-C12-N13 -77°; C9-C12-N13-H31 16°", "delta_e_kcal_per_mol": 3.94}

**FC(F)(F)c1ccc([C@@H]2CC[C@@H](CCl)CC2)cc1**

{"conformer": "1", "shape": "F1-C2-C5-C6 -88°; C7-C8-C9-C10 63°; C11-C12-C13-Cl14 -173°; C8 on C9 equatorial; C13 on C12 equatorial", "delta_e_kcal_per_mol": 0.00}
{"conformer": "2", "shape": "F1-C2-C5-C6 -150°; C7-C8-C9-C10 -117°; C11-C12-C13-Cl14 63°; C8 on C9 equatorial; C13 on C12 equatorial", "delta_e_kcal_per_mol": 0.21}
{"conformer": "3", "shape": "F1-C2-C5-C6 34°; C7-C8-C9-C10 -117°; C11-C12-C13-Cl14 -62°; C8 on C9 axial; C13 on C12 axial", "delta_e_kcal_per_mol": 5.67}
{"conformer": "4", "shape": "F1-C2-C5-C6 151°; C7-C8-C9-C10 69°; C11-C12-C13-Cl14 -170°", "delta_e_kcal_per_mol": 6.79}
{"conformer": "5", "shape": "F1-C2-C5-C6 -66°; C7-C8-C9-C10 69°; C11-C12-C13-Cl14 -67°", "delta_e_kcal_per_mol": 6.81}

**O=C(N[C@H]1CCOc2c[nH]nc21)c1ccccc1**

{"conformer": "1", "shape": "O1-C2-N3-C4 -7°; C2-N3-C4-C5 76°; O1-C2-C13-C14 -160°", "delta_e_kcal_per_mol": 0.00}
{"conformer": "2", "shape": "O1-C2-N3-C4 -8°; C2-N3-C4-C5 76°; O1-C2-C13-C14 -160°", "delta_e_kcal_per_mol": 0.40}
{"conformer": "3", "shape": "O1-C2-N3-C4 11°; C2-N3-C4-C5 -68°; O1-C2-C13-C14 -22°", "delta_e_kcal_per_mol": 3.83}
{"conformer": "4", "shape": "O1-C2-N3-C4 9°; C2-N3-C4-C5 -65°; O1-C2-C13-C14 154°", "delta_e_kcal_per_mol": 4.43}
{"conformer": "5", "shape": "O1-C2-N3-C4 14°; C2-N3-C4-C5 -24°; O1-C2-C13-C14 -151°", "delta_e_kcal_per_mol": 4.87}